Tautomers (calculated, isolated molecules, 298.15 K, from a machine-learned potential, ±0.4 kcal/mol)

tautomer A: tautomer B | ΔH (A to B) (kcal/mol) | ΔG (A to B) (kcal/mol) | B at equilibrium (%)
NCC(O)C[N+](=O)[O-]: NCC(O)C=[N+]([O-])O | 12.0 | 12.0 | <1